## Reaction thermochemistry (calculated, isolated molecules, 298.15 K, ±3 kJ/mol)

reaction: type, reaction enthalpy (kJ/mol)
- CCC1CCC(=O)C(C(C)=O)C1 + NO -> CCC1CCC(=O)C(C(C)=NO)C1 + O: oxime formation, -43.1
- CCC1CCC(=O)C(C(C)=O)C1 + CN -> CCC1CCC(=NC)C(C(C)=O)C1 + O: imine formation with methylamine, -4.9
- CCC1CCC(=O)C(C(C)=O)C1 + ClCl -> CCC1CCC(=O)C(C(C)=O)C1Cl + Cl: chlorination of a saturated carbon, -123.6
- CCC1CCC(=O)C(C(C)=O)C1 + C#N -> CCC1CCC(=O)C(C(C)(O)C#N)C1: addition of hydrogen cyanide to the carbonyl group, -52.7
- CCC1CCC(=O)C(C(C)=O)C1 + O -> CCC1CCC(=O)C(C(C)(O)O)C1: hydration of the carbonyl group, -30.6
- CCC1CCC(=O)C(C(C)=O)C1 + ClCl -> CC(=O)C1CC(C(C)Cl)CCC1=O + Cl: chlorination of a saturated carbon, -130.0
- CCC1CCC(=O)C(C(C)=O)C1 + CO -> CCC1CCC(=O)C(C(C)(O)OC)C1: addition of methanol to the carbonyl group, -43.3
- CCC1CCC(=O)C(C(C)=O)C1 + C -> CC=O + CCC1CCC(=O)C(C)C1: exchange of groups with methane, 33.3